Vibrations (computed, isolated molecules, harmonic)

C[C@H]1C[C@H](OC(F)(F)F)C[C@@H]2C[C@@H](NC(=O)n3cncn3)CC[C@H]21, C15H21F3N4O2

Frequencies (harmonic, cm-1): 10, 17, 28, 38, 54, 59, 86, 101, 136, 155, 177, 181, 196, 224, 241, 248, 260, 267, 303, 339, 359, 365, 426, 433, 444, 465, 480, 500, 502, 526, 557, 592, 606, 612, 635, 640, 681, 684, 691, 766, 771, 816, 848, 870, 879, 895, 898, 901, 913, 919, 954, 966, 967, 992, 1011, 1021, 1041, 1056, 1066, 1072, 1082, 1109, 1112, 1139, 1148, 1154, 1169, 1171, 1180, 1204, 1206, 1209, 1234, 1246, 1253, 1264, 1286, 1289, 1300, 1314, 1317, 1329, 1333, 1339, 1344, 1356, 1368, 1376, 1381, 1388, 1397, 1402, 1409, 1414, 1416, 1425, 1437, 1438, 1488, 1491, 1500, 1505, 1506, 1513, 1515, 1550, 1564, 1800, 2991, 3006, 3022, 3027, 3031, 3035, 3038, 3040, 3042, 3068, 3068, 3081, 3089, 3092, 3095, 3097, 3112, 3113, 3274, 3289, 3604
Zero-point energy: 232.3 kcal/mol
Entropy at 298.15 K (vibrations below 60 cm^-1 counted as 60): 638.7 J/(mol K)
Rotational constants (GHz): 0.348, 0.106, 0.092

C[C@H]1C[C@@H](OC(F)(F)F)C[C@H]2C[C@H](NC(=O)n3cncn3)CC[C@H]21, C15H21F3N4O2

Frequencies (harmonic, cm-1): 16, 20, 27, 40, 58, 69, 85, 110, 119, 164, 167, 187, 196, 227, 230, 253, 256, 282, 297, 342, 365, 389, 403, 427, 449, 460, 479, 489, 502, 544, 546, 549, 607, 631, 639, 652, 661, 684, 688, 768, 787, 831, 845, 864, 878, 896, 902, 914, 919, 940, 950, 966, 973, 987, 1013, 1021, 1024, 1053, 1058, 1068, 1095, 1102, 1114, 1139, 1146, 1156, 1169, 1176, 1182, 1202, 1211, 1227, 1233, 1253, 1256, 1276, 1287, 1289, 1302, 1312, 1317, 1322, 1331, 1332, 1343, 1355, 1371, 1379, 1385, 1392, 1398, 1406, 1410, 1416, 1418, 1423, 1435, 1440, 1487, 1490, 1498, 1503, 1504, 1514, 1516, 1550, 1569, 1800, 2989, 2997, 3005, 3016, 3019, 3033, 3036, 3043, 3049, 3058, 3065, 3078, 3089, 3092, 3093, 3102, 3109, 3114, 3273, 3290, 3596
Zero-point energy: 232.4 kcal/mol
Entropy at 298.15 K (vibrations below 60 cm^-1 counted as 60): 637.8 J/(mol K)
Rotational constants (GHz): 0.437, 0.091, 0.081

C[C@H]1C[C@H](OC(F)(F)F)CC[C@@H](N(C)CCO)[C@@H]1CN, C13H25F3N2O2

Frequencies (harmonic, cm-1): 22, 26, 32, 46, 58, 73, 79, 124, 135, 152, 173, 187, 219, 228, 240, 262, 278, 288, 296, 324, 345, 352, 380, 392, 421, 440, 448, 469, 479, 498, 502, 535, 547, 608, 614, 632, 648, 692, 802, 807, 834, 847, 870, 892, 902, 932, 946, 951, 981, 1004, 1017, 1031, 1056, 1064, 1078, 1088, 1094, 1105, 1110, 1127, 1149, 1154, 1163, 1170, 1176, 1198, 1203, 1227, 1230, 1243, 1252, 1258, 1271, 1292, 1311, 1321, 1330, 1332, 1344, 1355, 1366, 1372, 1379, 1388, 1391, 1398, 1409, 1416, 1420, 1434, 1441, 1448, 1463, 1484, 1492, 1501, 1501, 1506, 1509, 1518, 1523, 1528, 1532, 1661, 2944, 2965, 2972, 3002, 3011, 3012, 3024, 3029, 3036, 3043, 3048, 3072, 3077, 3080, 3090, 3091, 3094, 3097, 3099, 3101, 3120, 3135, 3498, 3584, 3723
Zero-point energy: 245.6 kcal/mol
Entropy at 298.15 K (vibrations below 60 cm^-1 counted as 60): 628.6 J/(mol K)
Rotational constants (GHz): 0.647, 0.153, 0.134

C[C@H]1C[C@@H](OC(F)(F)F)CCN1C(=O)O, C8H12F3NO3

Frequencies (harmonic, cm-1): 25, 44, 62, 80, 102, 157, 202, 225, 237, 293, 299, 331, 398, 424, 451, 460, 483, 500, 540, 548, 570, 629, 632, 666, 682, 751, 790, 845, 886, 899, 920, 952, 991, 1026, 1031, 1072, 1136, 1140, 1154, 1176, 1180, 1200, 1217, 1234, 1263, 1296, 1311, 1319, 1331, 1359, 1383, 1389, 1398, 1405, 1423, 1433, 1476, 1488, 1495, 1504, 1509, 1519, 1792, 3018, 3047, 3049, 3054, 3055, 3058, 3107, 3111, 3126, 3170, 3172, 3810
Zero-point energy: 133.7 kcal/mol
Entropy at 298.15 K (vibrations below 60 cm^-1 counted as 60): 493.0 J/(mol K)
Rotational constants (GHz): 1.241, 0.306, 0.281

C[C@H]1CCC[C@H](NN)[C@@H]1CS[C@@H]1N[C@H](C)C[C@H](OC(F)(F)F)O1, C14H26F3N3O2S

Frequencies (harmonic, cm-1): 3, 17, 24, 33, 59, 76, 87, 91, 121, 133, 158, 164, 172, 182, 209, 230, 237, 245, 247, 258, 276, 301, 321, 336, 369, 381, 388, 411, 415, 439, 453, 480, 486, 501, 516, 552, 591, 605, 630, 661, 670, 699, 761, 771, 809, 839, 843, 854, 866, 882, 890, 913, 916, 934, 937, 958, 962, 972, 984, 990, 1006, 1062, 1075, 1083, 1092, 1108, 1115, 1129, 1133, 1149, 1162, 1165, 1174, 1190, 1198, 1202, 1218, 1226, 1237, 1249, 1264, 1267, 1286, 1292, 1299, 1303, 1314, 1323, 1335, 1342, 1351, 1371, 1380, 1385, 1388, 1389, 1394, 1398, 1413, 1413, 1416, 1421, 1433, 1480, 1483, 1488, 1488, 1489, 1500, 1504, 1506, 1512, 1513, 1545, 1667, 2967, 2996, 2998, 3014, 3020, 3022, 3024, 3025, 3029, 3038, 3040, 3050, 3060, 3064, 3087, 3097, 3104, 3108, 3111, 3115, 3125, 3137, 3435, 3492, 3495, 3569
Zero-point energy: 261.4 kcal/mol
Entropy at 298.15 K (vibrations below 60 cm^-1 counted as 60): 673.9 J/(mol K)
Rotational constants (GHz): 0.315, 0.159, 0.131

C[C@H]1CCC[C@@H](NN)[C@H]1CS[C@H]1N[C@H](C)C[C@H](OC(F)(F)F)O1, C14H26F3N3O2S

Frequencies (harmonic, cm-1): 17, 21, 35, 43, 61, 70, 76, 103, 123, 135, 151, 161, 176, 204, 219, 242, 243, 247, 258, 288, 296, 300, 324, 332, 350, 364, 371, 395, 414, 453, 461, 471, 490, 524, 538, 545, 578, 629, 639, 656, 680, 692, 728, 777, 781, 796, 817, 827, 867, 876, 887, 898, 910, 931, 934, 954, 974, 982, 988, 1004, 1036, 1044, 1064, 1074, 1078, 1113, 1120, 1131, 1140, 1146, 1153, 1161, 1177, 1180, 1197, 1199, 1234, 1243, 1249, 1251, 1256, 1280, 1291, 1300, 1308, 1316, 1319, 1322, 1341, 1352, 1363, 1371, 1376, 1381, 1383, 1388, 1394, 1405, 1405, 1413, 1420, 1422, 1450, 1472, 1472, 1480, 1493, 1499, 1500, 1506, 1506, 1507, 1512, 1515, 1670, 2912, 2965, 2965, 2994, 3014, 3028, 3031, 3038, 3046, 3057, 3057, 3059, 3072, 3082, 3095, 3103, 3107, 3111, 3114, 3115, 3119, 3127, 3436, 3460, 3534, 3584
Zero-point energy: 261.5 kcal/mol
Entropy at 298.15 K (vibrations below 60 cm^-1 counted as 60): 672.6 J/(mol K)
Rotational constants (GHz): 0.321, 0.150, 0.124